Isomers, calculated (isolated molecules, 298.15 K):

**C3H7NOS (±0.16 kcal/mol)**

isomer	enthalpy above the lowest of these (kcal/mol)
C/N=C(/O)CS	0.8
C/N=C(\O)CS	0.0

**C10H8BrNOS (±0.6 kcal/mol)**

isomer	enthalpy above the lowest of these (kcal/mol)
N#Cc1ccc(COC(=S)CBr)cc1	13.2
N#Cc1ccc(CSC(=O)CBr)cc1	0.0
N#Cc1ccc(CC(=O)SCBr)cc1	0.1